Calculated positions (Å), relaxed positions (Å), forces (eV/Å, ±0.009) and work on the way back, half of force times distance (eV), a distorted molecule. Atoms in the order of the SMILES, hydrogens last

**C[S@](=O)CC(=O)C[C@H](O)Oc1ccccc1**

30
positions, relaxed positions, forces, work
C 4.486 1.953 1.191 4.356 2.017 1.204 -8.995 0.087 -1.012 0.581
S 4.441 1.035 -0.235 4.474 1.041 -0.295 -0.603 -0.438 -3.838 0.104
O 3.926 1.975 -1.321 3.869 1.844 -1.382 0.530 -1.148 1.498 0.014
C 3.134 -0.269 0.153 3.265 -0.255 0.161 1.582 -0.530 -3.776 0.085
C 1.821 0.320 0.463 1.894 0.329 0.385 1.842 -2.481 -13.380 0.578
O 1.503 0.631 1.465 1.542 0.624 1.512 -3.481 3.298 12.153 0.206
C 0.966 0.656 -0.866 1.059 0.616 -0.836 3.982 -2.280 -1.600 0.207
C -0.481 0.584 -0.628 -0.431 0.670 -0.552 -1.823 4.230 0.421 0.152
O -0.748 1.682 0.353 -0.774 1.615 0.407 0.571 -1.406 -0.111 0.037
O -0.902 -0.570 -0.107 -0.780 -0.651 -0.172 3.975 -2.258 1.402 0.288
C -2.131 -1.013 -0.024 -2.107 -0.991 -0.185 -2.997 2.225 -3.415 0.263
C -3.147 -0.106 -0.388 -3.148 -0.074 -0.301 -2.475 1.774 2.494 0.138
C -4.584 -0.571 -0.329 -4.461 -0.543 -0.322 7.715 3.065 -0.473 0.516
C -4.802 -1.827 -0.207 -4.739 -1.897 -0.218 -1.116 -8.311 0.345 0.254
C -3.759 -2.847 -0.087 -3.689 -2.801 -0.090 3.081 1.226 -0.812 0.137
C -2.326 -2.368 -0.141 -2.376 -2.353 -0.075 -11.723 3.750 0.546 0.339
H 3.142 2.371 1.314 3.337 2.369 1.345 4.303 -0.808 -0.049 0.420
H 4.749 1.474 2.009 4.678 1.416 2.053 0.956 -2.714 3.870 0.130
H 5.095 2.695 1.053 5.033 2.856 1.060 3.075 4.553 -1.088 0.267
H 3.292 -1.108 -0.667 3.286 -0.954 -0.673 -0.884 2.157 1.254 0.165
H 3.652 -0.644 0.930 3.629 -0.728 1.072 1.119 -1.498 3.372 0.289
H 1.342 -0.158 -1.651 1.261 -0.125 -1.608 -1.071 1.417 1.478 0.099
H 1.435 1.602 -1.331 1.414 1.576 -1.223 -1.224 -1.062 1.011 0.081
H -1.086 0.839 -1.518 -0.981 0.934 -1.458 0.277 0.027 0.288 0.024
H -0.203 1.376 1.128 -0.190 1.458 1.161 -0.834 0.711 -0.936 0.008
H -2.925 1.075 -0.266 -2.950 0.984 -0.339 -0.583 -3.054 -0.572 0.167
H -5.260 0.138 -0.409 -5.268 0.171 -0.410 -3.314 2.995 -0.489 0.063
H -5.812 -2.286 -0.293 -5.762 -2.247 -0.230 0.606 0.732 0.340 0.040
H -3.912 -3.982 -0.101 -3.889 -3.861 -0.006 -0.157 2.034 0.060 0.124
H -1.594 -2.897 -0.017 -1.548 -3.042 0.015 7.669 -6.293 1.014 0.649

Sum of the work: 6.427 eV. Energy above the relaxed shape: 6.533 eV